Geometry (calculated, isolated molecules, Å, at the energy minimum)

26
C12H11NO2
C -0.110 -1.722 -1.952
H -0.071 -1.736 -3.037
H 0.219 -2.064 2.134
C 0.895 -2.252 -1.238
C 0.677 4.041 1.263
N 0.802 5.193 1.281
H -1.618 2.712 1.033
H 2.337 -0.237 1.371
C 0.203 -0.158 1.157
H -2.280 -1.070 -3.203
C 1.472 0.408 1.293
C -2.010 -0.441 -2.355
C 0.037 -1.659 1.138
H 2.618 2.219 1.433
H 1.706 -2.696 -1.797
O -1.216 -1.169 -1.424
O 2.042 -2.849 0.695
C 1.056 -2.310 0.222
C -0.757 2.062 1.103
C 1.634 1.784 1.330
H -1.476 0.443 -2.702
C 0.517 2.616 1.234
H -2.908 -0.140 -1.826
H -1.890 0.253 0.955
H -0.975 -1.910 0.828
C -0.905 0.684 1.062
SMILES: CO/C=C\C(=O)Cc1ccc(C#N)cc1